Conformers, calculated (isolated molecules, atoms numbered as in the SMILES, hydrogens last, ±0.4 kJ/mol)

C=CNC(=S)NOC(C)=O:

| conformer | shape | energy above the lowest (kJ/mol) |
| --- | --- | --- |
| 1 | C1-C2-N3-C4 -179°; C2-N3-C4-S5 0°; N3-C4-N6-O7 -24°; C4-N6-O7-C8 -122°; N6-O7-C8-C9 -179°; hydrogen bond N6-H···O10 2.04 Å | 0.00 |
| 2 | C1-C2-N3-C4 -179°; C2-N3-C4-S5 0°; N3-C4-N6-O7 25°; C4-N6-O7-C8 123°; N6-O7-C8-C9 179°; hydrogen bond N6-H···O10 2.04 Å | 0.00 |
| 3 | C1-C2-N3-C4 -176°; C2-N3-C4-S5 1°; N3-C4-N6-O7 -22°; C4-N6-O7-C8 120°; N6-O7-C8-C9 4° | 10.61 |
| 4 | C1-C2-N3-C4 178°; C2-N3-C4-S5 -160°; N3-C4-N6-O7 46°; C4-N6-O7-C8 121°; N6-O7-C8-C9 180°; hydrogen bond N6-H···O10 2.01 Å | 13.80 |
| 5 | C1-C2-N3-C4 4°; C2-N3-C4-S5 0°; N3-C4-N6-O7 -26°; C4-N6-O7-C8 -118°; N6-O7-C8-C9 -180°; hydrogen bond N6-H···O10 2.04 Å | 14.18 |

C=CNC(=S)NSC:

| conformer | shape | energy above the lowest (kJ/mol) |
| --- | --- | --- |
| 1 | C1-C2-N3-C4 179°; C2-N3-C4-S5 -1°; N3-C4-N6-S7 -8°; C4-N6-S7-C8 -83° | 0.00 |
| 2 | C1-C2-N3-C4 -1°; C2-N3-C4-S5 0°; N3-C4-N6-S7 -9°; C4-N6-S7-C8 -81° | 15.24 |
| 3 | C1-C2-N3-C4 180°; C2-N3-C4-S5 159°; N3-C4-N6-S7 -50°; C4-N6-S7-C8 -59° | 22.48 |
| 4 | C1-C2-N3-C4 178°; C2-N3-C4-S5 -3°; N3-C4-N6-S7 177°; C4-N6-S7-C8 78° | 22.77 |
| 5 | C1-C2-N3-C4 170°; C2-N3-C4-S5 173°; N3-C4-N6-S7 -177°; C4-N6-S7-C8 -80° | 26.48 |

C=CNC(=S)Nc1ccc(C)cc1:

| conformer | shape | energy above the lowest (kJ/mol) |
| --- | --- | --- |
| 1 | C1-C2-N3-C4 -177°; C2-N3-C4-S5 4°; N3-C4-N6-C7 5°; C4-N6-C7-C8 54° | 0.00 |
| 2 | C1-C2-N3-C4 -180°; C2-N3-C4-S5 157°; N3-C4-N6-C7 -41°; C4-N6-C7-C8 162° | 11.45 |
| 3 | C1-C2-N3-C4 168°; C2-N3-C4-S5 168°; N3-C4-N6-C7 -180°; C4-N6-C7-C8 -49° | 14.23 |
| 4 | C1-C2-N3-C4 177°; C2-N3-C4-S5 -2°; N3-C4-N6-C7 -179°; C4-N6-C7-C8 -54° | 15.17 |
| 5 | C1-C2-N3-C4 -22°; C2-N3-C4-S5 171°; N3-C4-N6-C7 -178°; C4-N6-C7-C8 -40° | 17.56 |

C=CNC(=S)Nc1ccc(F)cc1:

| conformer | shape | energy above the lowest (kJ/mol) |
| --- | --- | --- |
| 1 | C1-C2-N3-C4 176°; C2-N3-C4-S5 -3°; N3-C4-N6-C7 -11°; C4-N6-C7-C8 -52° | 0.00 |
| 2 | C1-C2-N3-C4 -179°; C2-N3-C4-S5 157°; N3-C4-N6-C7 -41°; C4-N6-C7-C8 -23° | 10.34 |
| 3 | C1-C2-N3-C4 -167°; C2-N3-C4-S5 -169°; N3-C4-N6-C7 -180°; C4-N6-C7-C8 -130° | 11.57 |
| 4 | C1-C2-N3-C4 -177°; C2-N3-C4-S5 2°; N3-C4-N6-C7 178°; C4-N6-C7-C8 -127° | 12.40 |
| 5 | C1-C2-N3-C4 24°; C2-N3-C4-S5 -173°; N3-C4-N6-C7 176°; C4-N6-C7-C8 -140° | 14.92 |